# Conformers of CC(C)[C@@H]1CN[C@@H]2N[C@@H](N)C[C@@H]2C1 (calculated, isolated molecules, atoms numbered as in the SMILES, hydrogens last, from a machine-learned potential, ±0.004 eV)

{"conformer": "1", "shape": "C1-C2-C4-C5 179°; N8-C9-N10-H28 63°", "delta_e_ev": 0.000}
{"conformer": "2", "shape": "C1-C2-C4-C5 -161°; N8-C9-N10-H28 62°", "delta_e_ev": 0.009}
{"conformer": "3", "shape": "C1-C2-C4-C5 -58°; N8-C9-N10-H28 -72°", "delta_e_ev": 0.015}
{"conformer": "4", "shape": "C1-C2-C4-C5 -178°; N8-C9-N10-H28 -52°", "delta_e_ev": 0.030}
{"conformer": "5", "shape": "C1-C2-C4-C5 76°; N8-C9-N10-H28 -52°", "delta_e_ev": 0.042}